Acidities of Cc1cccc(C(=O)OC[N+](=O)[O-])c1 (computed, isolated molecules, 298.15 K, from a machine-learned potential, ±0.6 kcal/mol):

ion formed: atom, deprotonation enthalpy (kcal/mol)
Cc1cccc(C(=O)O[CH-][N+](=O)[O-])c1: C, 350.9